Computed bond lengths and angles of COC(=O)C[C@@](O)(CC(=O)O)OC (gas phase, atoms numbered as in the SMILES, hydrogens last)

bond	length (Å)
C1-O2	1.433
O2-C3	1.341
C3=O4	1.206
C3-C5	1.504
C5-C6	1.532
C6-O7	1.395
C6-C8	1.528
C8-C9	1.503
C9=O10	1.210
C9-O11	1.338
C6-O12	1.413
O12-C13	1.421
C1-H14	1.087
C1-H15	1.084
C1-H16	1.087
C5-H17	1.088
C5-H18	1.087
O7-H19	0.970
C8-H20	1.091
C8-H21	1.085
O11-H22	0.966
C13-H23	1.088
C13-H24	1.086
C13-H25	1.090

angle	value (degrees)
C1-O2-C3	114.4
O2-C3-O4	123.3
O2-C3-C5	111.9
O4-C3-C5	124.8
C3-C5-C6	111.8
C5-C6-O7	105.2
C5-C6-C8	112.1
C5-C6-O12	111.7
O7-C6-C8	111.8
O7-C6-O12	112.3
C8-C6-O12	103.9
C6-C8-C9	110.7
C8-C9-O10	125.0
C8-C9-O11	112.8